**Calculated electron affinities of radicals (gas phase, 298.15 K, ±0.6 kcal/mol)**

radical                            anion                               electron affinity (kcal/mol)
CSc1nc([Si](C)(C)C[N]O)c(SC)[nH]1  CSc1nc([Si](C)(C)C[N-]O)c(SC)[nH]1  14.3
[NH]C=C[SiH3]                      [NH-]C=C[SiH3]                      42.4
CC(C=N[O])Oc1cccc2nnccc12          CC(C=N[O-])Oc1cccc2nnccc12          54.1
[O]Cc1cccc2ccc(Cl)cc12             [O-]Cc1cccc2ccc(Cl)cc12             55.2
CSC1=NC([Si](C)(C)CNO)=C(SC)[N]1   CSc1nc([Si](C)(C)CNO)c(SC)[n-]1     64.8
[O]CC(NC(=O)c1ccccc1)[N+](=O)[O-]  O=C(NC(C[O-])[N+](=O)[O-])c1ccccc1  76.4
O=C([N]C(F)Cl)c1ccccc1             O=C([N-]C(F)Cl)c1ccccc1             88.2
O=C([N]C(CO)[N+](=O)[O-])c1ccccc1  O=C([N-]C(CO)[N+](=O)[O-])c1ccccc1  92.9
CNC(=O)COS([O])(=O)=O              CNC(=O)COS(=O)(=O)[O-]              122.3